# Deprotonation enthalpies of CSC(O)C=CCC(=O)O (calculated, isolated molecules, 298.15 K, from a machine-learned potential, ±0.5 kcal/mol)

ion formed: atom; deprotonation enthalpy (kcal/mol)
- CSC(O)C=CCC(=O)[O-]: O; 327.7
- CSC(O)C=C[CH-]C(=O)O: C; 345.0